Computed dissociation curves of N#C[C@@H](O)CBr and Oc1ccccc1, H···O (isolated molecules, molecules kept rigid in the shapes that they have in contact, zero with the same shapes far apart, ±0.004 eV)

| distance (Å) | energy (eV) |
| --- | --- |
| 1.47 | -0.092 |
| 1.67 | -0.283 |
| 1.87 | -0.324 |
| 2.07 | -0.303 |
| 2.27 | -0.261 |
| 2.57 | -0.196 |
| 2.87 | -0.143 |
| 3.37 | -0.084 |
| 3.87 | -0.050 |
| 4.87 | -0.020 |
| 5.87 | -0.009 |
| 7.87 | -0.003 |